**Reaction enthalpies from bond strengths, computed (isolated molecules, 298.15 K, bond dissociation enthalpies in kJ/mol, machine-learned potential, ±2 kJ/mol)**

CC(=O)C(C)=CBr + O -> CO + CC(=O)C=CBr; broken C-C in CC(=O)C(C)=CBr 425, O-H in O 496; formed C-O in CO 384, C-H in CC(=O)C=CBr 457; ΔH 921 - 841 = 80 kJ/mol

CC(=O)C=C(C)C1CC1 + Br -> CC(=CBr)C1CC1 + CC=O; broken C-C in CC(=O)C=C(C)C1CC1 404, Br-H in Br 365; formed C-Br in CC(=CBr)C1CC1 342, C-H in CC=O 373; ΔH 769 - 715 = 54 kJ/mol

CC(=O)C=C(C)CCO + S -> CC(=O)C=C(C)S + CCO; broken C-C in CC(=O)C=C(C)CCO 418, S-H in S 380; formed C-S in CC(=O)C=C(C)S 365, C-H in CCO 426; ΔH 798 - 791 = 7 kJ/mol